Bond strengths of OB(O)C1CCC2CCCNC2CC1 (calculated, gas phase, 298.15 K, from a machine-learned potential, ±2 kJ/mol)

bond: radicals formed | bond dissociation enthalpy (kJ/mol)
B-O: [OH] + O[B]C1CCC2CCCNC2CC1 | 625
O-H: [O]B(O)C1CCC2CCCNC2CC1 + [H] | 477
C-H: OB(O)C1CCC2C[CH]CNC2CC1 + [H] | 421
C-H: OB(O)C1CCC2[CH]CCNC2CC1 + [H] | 417
C-H: OB(O)C1CC[C]2CCCNC2CC1 + [H] | 417
C-H: OB(O)C1C[CH]C2NCCCC2CC1 + [H] | 414
C-H: OB(O)C1[CH]CC2NCCCC2CC1 + [H] | 411
C-B: O[B]O + [CH]1CCC2CCCNC2CC1 | 408
C-H: OB(O)C1C[CH]C2CCCNC2CC1 + [H] | 405
N-H: OB(O)C1CCC2CCC[N]C2CC1 + [H] | 401
C-H: OB(O)C1[CH]CC2CCCNC2CC1 + [H] | 398
C-H: OB(O)C1CCC2CC[CH]NC2CC1 + [H] | 385
C-H: OB(O)C1CC[C]2NCCCC2CC1 + [H] | 385
C-H: OB(O)[C]1CCC2CCCNC2CC1 + [H] | 370